Conformers (calculated, isolated molecules, atoms numbered as in the SMILES, hydrogens last, machine-learned potential, ±0.4 kJ/mol):

NCBCc1ccc(N)cc1

{"conformer": "1", "shape": "H12-N1-C2-B3 173°; N1-C2-B3-C4 5°; C2-B3-C4-C5 94°; B3-C4-C5-C6 95°; C7-C8-N9-H21 -156°", "delta_e_kj_per_mol": 0.0}
{"conformer": "2", "shape": "H12-N1-C2-B3 169°; N1-C2-B3-C4 -169°; C2-B3-C4-C5 96°; B3-C4-C5-C6 -94°; C7-C8-N9-H21 -27°", "delta_e_kj_per_mol": 6.7}
{"conformer": "3", "shape": "H12-N1-C2-B3 -42°; N1-C2-B3-C4 -157°; C2-B3-C4-C5 97°; B3-C4-C5-C6 -91°; C7-C8-N9-H21 27°", "delta_e_kj_per_mol": 6.8}
{"conformer": "4", "shape": "H12-N1-C2-B3 -165°; N1-C2-B3-C4 -170°; C2-B3-C4-C5 -4°; B3-C4-C5-C6 88°; C7-C8-N9-H21 155°", "delta_e_kj_per_mol": 7.5}
{"conformer": "5", "shape": "H12-N1-C2-B3 -174°; N1-C2-B3-C4 4°; C2-B3-C4-C5 -175°; B3-C4-C5-C6 85°; C7-C8-N9-H21 28°", "delta_e_kj_per_mol": 10.1}

C=C[C@@H]1C[C@@H]1C1CC1

{"conformer": "1", "shape": "C1-C2-C3-C4 -18°; C4-C5-C6-C7 -177°", "delta_e_kj_per_mol": 0.0}
{"conformer": "2", "shape": "C1-C2-C3-C4 -25°; C4-C5-C6-C7 67°", "delta_e_kj_per_mol": 1.5}
{"conformer": "3", "shape": "C1-C2-C3-C4 117°; C4-C5-C6-C7 180°", "delta_e_kj_per_mol": 5.2}
{"conformer": "4", "shape": "C1-C2-C3-C4 -159°; C4-C5-C6-C7 -53°", "delta_e_kj_per_mol": 9.3}
{"conformer": "5", "shape": "C1-C2-C3-C4 -29°; C4-C5-C6-C7 -54°", "delta_e_kj_per_mol": 10.2}

N=C/C=C\F

{"conformer": "1", "shape": "N1-C2-C3-C4 -180°", "delta_e_kj_per_mol": 0.0}
{"conformer": "2", "shape": "N1-C2-C3-C4 180°", "delta_e_kj_per_mol": 5.1}
{"conformer": "3", "shape": "N1-C2-C3-C4 -1°", "delta_e_kj_per_mol": 13.2}
{"conformer": "4", "shape": "N1-C2-C3-C4 0°", "delta_e_kj_per_mol": 19.0}

C=Cc1cccc(CCC2CC2)c1

{"conformer": "1", "shape": "C1-C2-C3-C4 -169°; C6-C7-C8-C9 82°; C7-C8-C9-C10 62°; C8-C9-C10-C11 80°", "delta_e_kj_per_mol": 0.0}
{"conformer": "2", "shape": "C1-C2-C3-C4 -7°; C6-C7-C8-C9 99°; C7-C8-C9-C10 -62°; C8-C9-C10-C11 -151°", "delta_e_kj_per_mol": 0.5}
{"conformer": "3", "shape": "C1-C2-C3-C4 7°; C6-C7-C8-C9 101°; C7-C8-C9-C10 -61°; C8-C9-C10-C11 -152°", "delta_e_kj_per_mol": 0.5}
{"conformer": "4", "shape": "C1-C2-C3-C4 0°; C6-C7-C8-C9 -105°; C7-C8-C9-C10 63°; C8-C9-C10-C11 152°", "delta_e_kj_per_mol": 0.5}
{"conformer": "5", "shape": "C1-C2-C3-C4 173°; C6-C7-C8-C9 98°; C7-C8-C9-C10 -62°; C8-C9-C10-C11 -151°", "delta_e_kj_per_mol": 0.6}